Reaction enthalpies from bond strengths (calculated, isolated molecules, 298.15 K, bond dissociation enthalpies in kcal/mol, ±0.5 kcal/mol):

CC(=O)OC1OC1Br + C -> CBr + CC(=O)OC1CO1
Broken: Br-C in CC(=O)OC1OC1Br 73.5, C-H in C 104.7
Formed: Br-C in CBr 70.2, C-H in CC(=O)OC1CO1 104.1
ΔH = 178.2 - 174.3 = 3.9 kcal/mol